# Calculated molecules in contact (gas phase, best geometry found, against the relaxed molecules far apart, ±0.4 kJ/mol)

pair	interaction energy (kJ/mol)
CC with C#C	-4.3
C1CCCC1 with NN	-9.9
Brc1ccc[nH]1 with CC	-11.8
Fc1ccccc1 with S=C=S	-12.1
ClC1=CC1 with CO	-12.7
O[C@@H]1CCO1 with C=C	-17.3
C=C(Br)[C@@H]1CO1 with CC(C)=O	-18.6
COC/C=C/Br with CSC	-20.2
CCC(C)=S with Clc1ccccc1	-21.2
CSCC(N)=O with c1ccccc1	-22.1
CO[SiH2][N+](=O)[O-] with CC=O	-28.4
N#CC[C@@H](F)Cl with CC(N)=O	-46.1